Calculated electron affinities of radicals (isolated molecules, 298.15 K, machine-learned potential, ±0.5 kcal/mol)

{"radical": "[CH2]C(=O)CP(C)(C)=O", "anion": "[CH2-]C(=O)CP(C)(C)=O", "electron_affinity_kcal_per_mol": 55.5}
{"radical": "CC(=O)[CH]P(C)(C)=O", "anion": "CC(=O)[CH-]P(C)(C)=O", "electron_affinity_kcal_per_mol": 65.1}